Distorted molecules, computed positions (Å), displacements from the relaxed shape (Å), forces (eV/Å, ±0.009) and work on the way back, half of force times distance (eV). Atoms in the order of the SMILES, hydrogens last

## COC/C=C\CS

{"atoms": ["C", "O", "C", "C", "C", "C", "S", "H", "H", "H", "H", "H", "H", "H", "H", "H", "H"],
 "positions": [[-0.146, 0.928, 2.238], [0.415, 0.464, 1.03], [-0.082, 1.198, -0.078], [0.546, 0.675, -1.335], [0.414, -0.602, -1.903], [-0.516, -1.583, -1.141], [0.476, -2.825, -0.25], [-1.235, 0.822, 2.235], [0.27, 0.326, 3.04], [0.103, 1.979, 2.409], [0.149, 2.26, 0.05], [-1.175, 1.104, -0.113], [1.226, 1.331, -1.862], [0.884, -0.886, -2.682], [-1.073, -2.154, -1.883], [-1.223, -1.137, -0.448], [1.03, -1.939, 0.586]],
 "displacements": [[0.0, 0.0, 0.0], [0.0, 0.0, 0.0], [0.0, 0.0, 0.0], [0.0, 0.0, 0.0], [0.064, -0.04, -0.106], [0.0, 0.0, 0.0], [0.0, 0.0, 0.0], [0.0, 0.0, 0.0], [0.0, 0.0, 0.0], [0.0, 0.0, 0.0], [0.0, 0.0, 0.0], [0.0, 0.0, 0.0], [0.0, 0.0, 0.0], [0.0, 0.0, 0.0], [0.0, 0.0, 0.0], [0.0, 0.0, 0.0], [0.0, 0.0, 0.0]],
 "forces": [[0.006, -0.006, 0.014], [-0.005, 0.018, -0.011], [-0.071, -0.406, -0.107], [0.524, -2.31, -2.052], [-4.793, 4.248, 8.753], [1.064, -0.008, -1.325], [-0.057, 0.01, 0.049], [-0.006, -0.006, -0.003], [-0.005, 0.002, -0.002], [0.001, 0.006, 0.002], [0.037, -0.013, -0.055], [-0.015, 0.002, 0.002], [0.021, 0.219, 0.102], [3.218, -1.911, -5.294], [-0.136, -0.139, 0.102], [0.209, 0.299, -0.157], [0.009, -0.006, -0.019]],
 "work": [[0.0], [0.0], [0.0], [0.0], [0.702], [0.0], [0.0], [0.0], [0.0], [0.0], [0.0], [0.0], [0.0], [0.0], [0.0], [0.0], [0.0]]}

Sum of the work: 0.702 eV. Energy above the relaxed shape: 0.651 eV

## CC(=O)OC[C@H](O)[C@@H](O)c1ccco1

{"atoms": ["C", "C", "O", "O", "C", "C", "O", "C", "O", "C", "C", "C", "C", "O", "H", "H", "H", "H", "H", "H", "H", "H", "H", "H", "H", "H"],
 "positions": [[-1.691, -3.121, 1.37], [-1.956, -1.649, 1.073], [-2.986, -1.174, 0.6], [-0.869, -0.905, 1.221], [-0.958, 0.543, 1.077], [-1.011, 1.007, -0.341], [-2.2, 0.846, -1.051], [0.098, 0.347, -1.24], [-0.01, 0.836, -2.546], [1.488, 0.749, -0.81], [2.331, 1.698, -1.24], [3.519, 1.571, -0.378], [3.249, 0.535, 0.483], [1.963, 0.044, 0.279], [-2.623, -3.597, 1.222], [-1.347, -3.087, 2.425], [-0.858, -3.465, 0.743], [-0.101, 0.919, 1.522], [-1.878, 0.861, 1.575], [-0.724, 2.111, -0.349], [-2.748, 0.199, -0.578], [0.027, -0.75, -1.219], [-0.968, 0.908, -2.733], [2.171, 2.382, -2.031], [4.408, 2.139, -0.376], [3.794, 0.096, 1.324]],
 "displacements": [[0.009, -0.054, -0.011], [-0.011, -0.015, 0.045], [0.008, 0.019, -0.013], [-0.018, -0.012, 0.003], [0.015, 0.005, 0.015], [-0.037, -0.016, 0.034], [0.026, -0.039, -0.028], [-0.008, -0.022, 0.008], [0.037, 0.002, 0.024], [0.008, 0.017, -0.006], [-0.019, 0.01, -0.03], [0.019, 0.007, -0.015], [0.016, -0.009, -0.004], [-0.038, 0.025, 0.044], [-0.017, 0.043, 0.001], [0.035, 0.053, 0.006], [0.036, -0.009, -0.019], [-0.003, -0.006, -0.052], [0.001, -0.014, 0.011], [0.03, 0.017, -0.006], [-0.032, 0.021, 0.002], [0.036, -0.031, -0.019], [0.031, 0.041, -0.014], [-0.018, 0.007, -0.01], [0.007, -0.01, 0.015], [0.01, 0.014, 0.04]],
 "forces": [[0.898, 2.181, 0.87], [-0.469, 0.611, -1.774], [0.492, -0.878, 0.87], [0.723, 0.075, 0.584], [-2.441, -1.168, -0.654], [1.882, 0.844, -1.556], [-0.805, 0.034, 0.33], [0.813, 0.543, 0.545], [-1.142, 0.193, -0.532], [-1.421, -1.007, 0.781], [1.575, -0.326, 1.269], [-1.711, -1.364, 0.215], [-0.357, 0.569, 0.056], [1.295, 0.716, -0.816], [-0.573, -0.943, -0.028], [-0.295, -0.641, -0.58], [-0.47, -0.007, 0.162], [1.455, 0.524, 0.962], [0.237, 0.095, 0.175], [-0.544, -1.134, 0.145], [0.106, 0.036, -0.082], [-0.175, 0.172, 0.119], [0.702, -0.128, 0.164], [-0.114, 0.31, -0.512], [0.661, 0.45, -0.153], [-0.32, 0.242, -0.562]],
 "work": [[0.06], [0.042], [0.012], [0.006], [0.026], [0.068], [0.016], [0.007], [0.027], [0.017], [0.036], [0.023], [0.006], [0.034], [0.015], [0.024], [0.01], [0.029], [0.0], [0.018], [0.001], [0.007], [-0.007], [-0.005], [0.001], [0.011]]}

Sum of the work: 0.483 eV. Energy above the relaxed shape: 0.485 eV

## CP(C)BCCC#N

{"atoms": ["C", "P", "C", "B", "C", "C", "C", "N", "H", "H", "H", "H", "H", "H", "H", "H", "H", "H", "H"],
 "positions": [[0.411, -1.131, -2.567], [0.969, -0.087, -1.225], [1.655, -1.185, 0.057], [-0.2, 1.081, -0.561], [-0.195, 1.651, 0.95], [-1.316, 1.195, 1.774], [-1.382, -0.29, 1.83], [-1.314, -1.493, 1.972], [-0.325, -1.922, -2.112], [1.075, -1.587, -3.02], [-0.265, -0.439, -3.132], [2.571, -1.675, -0.302], [0.915, -1.937, 0.333], [1.999, -0.601, 0.997], [-1.085, 1.531, -1.272], [0.659, 1.361, 1.497], [-0.27, 2.719, 0.94], [-1.45, 1.615, 2.8], [-2.317, 1.413, 1.199]],
 "displacements": [[0.106, 0.008, -0.049], [-0.006, -0.005, -0.034], [-0.021, 0.028, -0.003], [0.059, -0.003, -0.029], [0.005, -0.014, 0.011], [0.093, 0.049, 0.03], [-0.006, 0.022, -0.042], [-0.003, -0.029, 0.015], [0.008, 0.001, 0.0], [-0.04, 0.009, 0.063], [0.017, 0.08, 0.06], [0.02, 0.039, 0.045], [-0.027, 0.015, -0.047], [0.011, 0.034, 0.069], [-0.018, 0.021, 0.03], [-0.054, -0.034, 0.025], [-0.01, -0.035, 0.012], [-0.022, 0.042, 0.055], [0.026, -0.007, -0.054]],
 "forces": [[-9.199, 3.26, 5.127], [1.136, 0.032, 0.768], [1.132, 0.598, 1.316], [-1.537, 0.715, 0.488], [0.843, 0.144, -1.232], [-4.518, -1.198, -0.529], [0.788, -4.806, 1.352], [-0.415, 5.189, -0.809], [1.311, 1.266, -0.799], [6.391, -3.894, -4.736], [0.864, -0.837, -0.163], [-0.333, 0.042, -0.04], [0.099, 0.053, 0.15], [-0.847, -0.833, -1.547], [0.528, -0.192, 0.093], [1.496, -0.032, 0.396], [0.305, 0.767, -0.141], [0.445, -0.314, -0.827], [1.51, 0.038, 1.135]],
 "work": [[0.6], [0.017], [0.005], [0.053], [0.006], [0.247], [0.084], [0.081], [-0.006], [0.295], [0.031], [0.003], [0.004], [0.072], [0.005], [0.035], [0.016], [0.034], [0.011]]}

Sum of the work: 1.594 eV. Energy above the relaxed shape: 1.504 eV

## CS[C@H](O)/C=C\C(N)=O

{"atoms": ["C", "S", "C", "O", "C", "C", "C", "N", "O", "H", "H", "H", "H", "H", "H", "H", "H", "H"],
 "positions": [[-2.952, 1.268, -1.197], [-1.018, 1.501, -0.96], [-0.858, -0.37, -0.782], [-1.331, -1.011, 0.368], [0.782, -0.467, -0.913], [1.728, -0.394, -0.156], [1.766, -0.283, 1.377], [3.056, -0.106, 2.128], [0.438, -0.164, 2.062], [-3.431, 0.772, -2.096], [-3.345, 2.047, -1.034], [-3.314, 0.572, -0.169], [-1.176, -0.692, -1.802], [-0.785, -0.69, 0.978], [0.961, -0.397, -2.065], [2.802, -0.378, -0.406], [3.587, -0.246, 1.512], [2.854, -0.263, 2.78]],
 "displacements": [[0.026, 0.101, -0.168], [0.183, 0.089, -0.098], [-0.137, -0.013, 0.036], [-0.106, 0.045, 0.102], [0.012, -0.106, 0.094], [-0.033, -0.036, -0.05], [0.117, 0.044, 0.005], [0.213, 0.23, 0.116], [-0.164, 0.115, 0.057], [-0.214, 0.068, -0.113], [0.098, -0.101, -0.053], [0.026, 0.022, 0.041], [-0.007, 0.116, -0.097], [-0.055, 0.068, -0.076], [-0.109, -0.069, -0.017], [0.029, -0.029, 0.086], [-0.125, 0.121, -0.005], [0.011, 0.037, -0.234]],
 "forces": [[4.563, -12.338, 1.017], [-2.972, -1.533, -0.289], [3.733, 0.248, -0.1], [-4.055, -1.308, -6.286], [-9.081, 0.151, -8.605], [9.087, 0.51, 8.7], [-6.35, 1.741, 3.558], [-5.044, 11.357, -31.982], [8.108, -0.77, -3.125], [1.437, 0.454, 0.741], [-5.143, 11.057, 1.954], [1.254, 1.75, -3.078], [-0.496, -0.524, 1.471], [3.686, 1.99, 4.977], [0.099, -0.369, 2.186], [-0.632, -0.036, -1.027], [11.33, -2.937, -9.328], [-9.523, -9.446, 39.215]],
 "work": [[0.649], [0.326], [0.259], [0.135], [0.467], [0.377], [0.324], [1.086], [0.798], [0.18], [0.862], [0.028], [0.1], [0.223], [0.011], [0.053], [0.862], [4.815]]}

Sum of the work: 11.556 eV. Energy above the relaxed shape: 11.960 eV

## C#C/C=C/C(C)(C)C

{"atoms": ["C", "C", "C", "C", "C", "C", "C", "C", "H", "H", "H", "H", "H", "H", "H", "H", "H", "H", "H", "H"],
 "positions": [[3.642, 1.334, -1.818], [2.555, 1.011, -1.27], [1.276, 1.248, -0.398], [0.702, 0.072, -0.502], [-0.54, -0.342, 0.357], [-0.463, -1.517, 1.425], [-1.191, 1.085, 1.19], [-1.792, -0.799, -0.89], [4.604, 1.216, -2.216], [0.973, 1.99, 0.255], [1.124, -0.936, -1.164], [-1.33, -1.78, 1.77], [0.345, -1.243, 2.007], [-0.167, -2.371, 0.621], [-0.492, 1.115, 1.876], [-2.14, 0.459, 1.589], [-1.289, 1.962, 0.446], [-2.623, -1.072, -0.259], [-1.389, -1.588, -1.451], [-1.821, 0.242, -1.615]],
 "displacements": [[0.006, 0.045, -0.053], [-0.042, -0.146, -0.104], [-0.094, 0.218, 0.051], [0.056, 0.169, -0.058], [0.112, -0.02, 0.077], [-0.002, -0.023, 0.176], [-0.079, 0.179, 0.136], [-0.076, -0.097, -0.134], [0.055, -0.179, 0.08], [-0.069, 0.089, 0.153], [0.108, 0.008, -0.152], [0.072, -0.052, 0.022], [0.062, 0.008, -0.002], [-0.04, 0.016, -0.098], [-0.108, -0.077, 0.063], [-0.086, -0.233, 0.03], [-0.017, 0.205, 0.055], [0.036, -0.135, -0.001], [0.019, -0.012, -0.121], [0.068, 0.123, -0.164]],
 "forces": [[-3.223, -1.383, 1.644], [1.113, 4.203, 0.675], [4.166, -3.322, -4.126], [-2.646, -5.631, 1.378], [-3.189, 1.987, -1.844], [4.824, 0.628, -8.227], [-3.766, -4.6, -5.317], [2.834, 4.847, 1.389], [0.626, 0.022, -0.421], [0.056, 1.664, 0.77], [-0.981, 3.369, 1.718], [-4.735, -1.023, 2.5], [1.303, -0.2, 1.887], [-0.206, 1.276, 2.367], [3.134, 1.167, 3.79], [1.724, 2.534, -0.805], [-0.236, -1.538, 1.628], [-0.633, 0.243, -0.468], [0.381, -1.122, -0.731], [-0.548, -3.117, 2.193]],
 "work": [[0.084], [0.365], [0.663], [0.59], [0.269], [0.736], [0.624], [0.436], [0.002], [-0.131], [0.17], [0.116], [-0.038], [0.102], [0.095], [0.381], [0.111], [0.028], [-0.055], [0.39]]}

Sum of the work: 4.940 eV. Energy above the relaxed shape: 5.411 eV

## NC(=O)[SiH2]C[SiH3]

{"atoms": ["N", "C", "O", "Si", "C", "Si", "H", "H", "H", "H", "H", "H", "H", "H", "H"],
 "positions": [[-0.024, -1.417, 2.288], [0.591, -1.281, 1.199], [0.821, -2.235, 0.423], [0.914, 0.481, 0.486], [0.303, 0.554, -1.326], [-1.231, 0.741, -1.561], [-0.146, -0.605, 2.746], [-0.166, -2.285, 2.274], [0.33, 1.655, 1.203], [2.556, 0.748, 0.736], [0.871, 1.597, -1.729], [0.874, -0.142, -1.968], [-1.96, -0.265, -0.768], [-1.99, 1.966, -1.245], [-1.754, 0.356, -3.065]],
 "displacements": [[0.002, -0.02, 0.042], [0.034, -0.071, 0.165], [-0.002, -0.09, 0.134], [-0.104, -0.072, 0.027], [-0.193, -0.121, -0.01], [0.123, 0.036, 0.0], [0.158, 0.017, -0.07], [0.109, 0.046, -0.251], [-0.006, 0.098, -0.107], [0.081, 0.048, 0.102], [-0.066, 0.034, 0.046], [-0.037, 0.061, -0.148], [0.023, 0.11, 0.005], [-0.094, -0.03, -0.156], [-0.041, -0.177, -0.084]],
 "forces": [[1.136, 4.952, 0.356], [2.4, 1.273, -6.731], [0.053, 0.933, 0.937], [2.722, 0.547, -0.259], [13.358, 2.011, 0.857], [-12.261, -0.365, -3.66], [-1.347, 2.018, 2.948], [-2.813, -8.843, 2.518], [-0.236, -0.434, 0.028], [-2.266, -0.433, -0.665], [-1.374, -2.281, 1.101], [-0.607, -0.17, 0.579], [-0.152, -0.193, 0.254], [0.559, 0.376, 0.125], [0.827, 0.609, 1.613]],
 "work": [[0.041], [0.56], [-0.021], [0.165], [1.415], [0.761], [0.192], [0.673], [0.022], [0.136], [-0.032], [0.037], [0.012], [0.042], [0.139]]}

Sum of the work: 4.140 eV. Energy above the relaxed shape: 3.976 eV